Calculated enthalpies of isomers (isolated molecules, 298.15 K, machine-learned potential, ±0.013 eV):

C18H26N2O2

isomer: enthalpy above the lowest of these (eV)
- O=C(c1ccccc1CCO)[C@@H]1CC[C@H]2CNCN[C@H]2CC1: 0.191
- O=C(c1ccccc1CCO)[C@@H]1CC[C@@H]2CNCN[C@@H]2CC1: 0.127
- O=C(c1ccccc1CCO)[C@@H]1CC[C@@H]2CNCN[C@H]2CC1: 0.015
- O=C(c1ccccc1CCO)[C@@H]1CC[C@H]2CNCN[C@@H]2CC1: 0.000

C9H8F3N7O

- N#Cc1ncnc(/N=N/[C@@H]2CCN[C@@H]2OC(F)(F)F)n1: 0.027
- N#Cc1ncnc(/N=N/[C@@H]2CCN[C@H]2OC(F)(F)F)n1: 0.000

C10H12O2Si

- O=C(/C=C/[SiH3])COc1ccccc1: 0.037
- O=C(/C=C\[SiH3])COc1ccccc1: 0.000

C14H20N2O2S

- O=C(C1CCCCC1)[C@@H]1CC[C@H](Sc2cnno2)C1: 0.058
- O=C(C1CCCCC1)[C@@H]1CC[C@@H](Sc2cnno2)C1: 0.000